Calculated positions (Å), a relaxed molecule. Atoms in the order of the SMILES, hydrogens last

**OCCc1cccc(Oc2ccccc2)c1**

Aromatic bonds: C4:C5, C4:C16, C5:C6, C6:C7, C7:C8, C8:C16, C10:C11, C10:C15, C11:C12, C12:C13, C13:C14, C14:C15

O1: at (0.741, -0.426, -2.727)
C2: at (-0.484, -0.926, -3.230)
C3: at (-1.693, -0.397, -2.463)
C4: at (-1.670, -0.847, -1.029)
C5: at (-2.250, -2.057, -0.649)
C6: at (-2.173, -2.492, 0.668)
C7: at (-1.502, -1.737, 1.623)
C8: at (-0.918, -0.537, 1.244)
O9: at (-0.314, 0.205, 2.231)
C10: at (0.802, 0.939, 1.886)
C11: at (1.853, 0.367, 1.176)
C12: at (2.978, 1.132, 0.895)
C13: at (3.060, 2.451, 1.330)
C14: at (2.008, 3.004, 2.054)
C15: at (0.872, 2.250, 2.332)
C16: at (-1.006, -0.083, -0.069)
H17: at (0.783, -0.641, -1.791)
H18: at (-0.531, -0.602, -4.268)
H19: at (-0.491, -2.021, -3.215)
H20: at (-2.599, -0.760, -2.953)
H21: at (-1.694, 0.691, -2.518)
H22: at (-2.771, -2.656, -1.387)
H23: at (-2.633, -3.427, 0.956)
H24: at (-1.427, -2.058, 2.652)
H25: at (1.787, -0.664, 0.858)
H26: at (3.795, 0.693, 0.341)
H27: at (3.936, 3.042, 1.108)
H28: at (2.066, 4.026, 2.397)
H29: at (0.044, 2.662, 2.889)
H30: at (-0.565, 0.867, -0.342)